## Bonds broken and formed, calculated (gas phase, 298.15 K, bond dissociation enthalpies in kcal/mol, ±0.6 kcal/mol)

CN=C(CC1CO1)c1ccncc1 + F → FCC1CO1 + CN=Cc1ccncc1
Broken: C-C in CN=C(CC1CO1)c1ccncc1 83.1, F-H in F 136.3
Formed: C-F in FCC1CO1 108.6, C-H in CN=Cc1ccncc1 97.9
ΔH = 219.4 - 206.5 = 12.9 kcal/mol